Reaction thermochemistry, computed (isolated molecules, 298.15 K, machine-learned potential, ±0.5 kcal/mol)

reaction	type	ΔH (kcal/mol)
propyne, C#CC + chloroethane, CCCl = C#CC(C)Cl + methane, C	reverse of the exchange of groups with methane	-0.2
C#CC(C)(Cl)Cl + hydrogen chloride, Cl = C#CC(C)Cl + chlorine, ClCl	reverse of the chlorination of a saturated carbon	24.9
C#CC(Cl)CCl + hydrogen chloride, Cl = C#CC(C)Cl + chlorine, ClCl	reverse of the chlorination of a saturated carbon	26.2
chloromethylacetylene, C#CCCl + ethane, CC = C#CC(C)Cl + methane, C	reverse of the exchange of groups with methane	-5.7
C#CC(C)O + hydrogen chloride, Cl = C#CC(C)Cl + water, O	reverse of the exchange of chlorine for hydroxyl	-3.7
C=CC(C)Cl = C#CC(C)Cl + hydrogen, [H][H]	reverse of the hydrogenation of the C#C bond to C=C	43.6
vinylacetylene, C#CC=C + hydrogen chloride, Cl = C#CC(C)Cl	reverse of the loss of hydrogen chloride	-12.0
O=[N+]([O-])c1ccc(Cl)cc1 + hydrogen chloride, Cl = nitrobenzene, O=[N+]([O-])c1ccccc1 + chlorine, ClCl	reverse of the chlorination of the aromatic ring	28.5
O=[N+]([O-])c1ccccc1[N+](=O)[O-] + water, O = nitrobenzene, O=[N+]([O-])c1ccccc1 + nitric acid, O[N+](=O)[O-]	reverse of the nitration of the aromatic ring with nitric acid	19.0
O=[N+]([O-])c1ccccc1Cl + hydrogen chloride, Cl = nitrobenzene, O=[N+]([O-])c1ccccc1 + chlorine, ClCl	reverse of the chlorination of the aromatic ring	22.1
O=[N+]([O-])c1ccc([N+](=O)[O-])cc1 + water, O = nitrobenzene, O=[N+]([O-])c1ccccc1 + nitric acid, O[N+](=O)[O-]	reverse of the nitration of the aromatic ring with nitric acid	27.5
aniline, Nc1ccccc1 + 2 water, O = nitrobenzene, O=[N+]([O-])c1ccccc1 + 3 hydrogen, [H][H]	reverse of the reduction of the nitro group with hydrogen	109.2
CSc1nc(F)c([N+](=O)[O-])s1 + water, O = CSc1nc(F)cs1 + nitric acid, O[N+](=O)[O-]	reverse of the nitration of the aromatic ring with nitric acid	21.7
Fc1csc(SCCl)n1 + hydrogen chloride, Cl = CSc1nc(F)cs1 + chlorine, ClCl	reverse of the chlorination of a saturated carbon	24.9
CS(=O)c1nc(F)cs1 + water, O = CSc1nc(F)cs1 + hydrogen peroxide, OO	reverse of the oxidation of the sulfur atom with hydrogen peroxide	47.5
CSc1nc(F)c(Cl)s1 + hydrogen chloride, Cl = CSc1nc(F)cs1 + chlorine, ClCl	reverse of the chlorination of the aromatic ring	22.7
CSC(C)(Cl)CS + hydrogen chloride, Cl = CSC(C)CS + chlorine, ClCl	reverse of the chlorination of a saturated carbon	30.5
CSC(CS)CCl + hydrogen chloride, Cl = CSC(C)CS + chlorine, ClCl	reverse of the chlorination of a saturated carbon	28.3
CC(CS)S(C)=O + water, O = CSC(C)CS + hydrogen peroxide, OO	reverse of the oxidation of the sulfur atom with hydrogen peroxide	51.7
CCS + CCSC = CSC(C)CS + methane, C	reverse of the exchange of groups with methane	-5.1